Torsional energies of CC#CCN(C)C(C)=O (calculated, isolated molecules, the rest relaxed at each angle, atoms numbered as in the SMILES, hydrogens last, ±0.4 kJ/mol)

C4-N5-C7-C8 angle (degrees)	relative energy (kJ/mol)
0	1.1
30	1.6
60	17.9
90	46.3
120	31.0
150	7.5
180	1.2
210	7.5
240	31.0
270	46.3
300	17.9
330	1.6